Calculated enthalpies of isomers (gas phase, 298.15 K):

**C5H7NO4S (±0.2 kcal/mol)**

isomer: relative enthalpy (kcal/mol)
O=C(O)CCC(=O)O/N=C\S: 0.0
O=C(O)CCC(=O)O/N=C/S: 2.6

**C11H15N3O2 (±0.7 kcal/mol)**

O=C(c1ccnnc1NO)C1CCCCC1: 0.0
CN(c1ccccn1)C1([N+](=O)[O-])CCCC1: 9.6

**C9H9F3N2 (±0.2 kcal/mol)**

N[C@H]1N[C@@H]1c1ccc(C(F)(F)F)cc1: 0.0
N[C@H]1N[C@H]1c1ccc(C(F)(F)F)cc1: 0.1

**C12H24OSi (±0.2 kcal/mol)**

C=C[C@H](O/C=C\[Si](C)(C)C)C(C)(C)C: 0.0
C=C[C@H](O/C=C/[Si](C)(C)C)C(C)(C)C: 0.4

**C15H18O (±0.3 kcal/mol)**

C=C(C)[C@H]1C[C@H]1/C=C/c1ccc(OC)cc1: 0.0
C=C(C)[C@H]1C[C@@H]1/C=C/c1ccc(OC)cc1: 0.6
C=C(C)[C@H]1C[C@@H]1/C=C\c1ccc(OC)cc1: 1.6
C=C(C)[C@H]1C[C@H]1/C=C\c1ccc(OC)cc1: 1.8

**C10H7ClFNO2 (±0.2 kcal/mol)**

O=C1NC(=O)[C@H](c2ccc(Cl)cc2)[C@H]1F: 0.0
O=C1NC(=O)[C@H](c2ccc(Cl)cc2)[C@@H]1F: 1.3